Proton affinities, computed (gas phase, 298.15 K, ±0.6 kcal/mol):

O=C(O)c1ccc2ccc(Br)nc2c1:

ion formed: atom; proton affinity (kcal/mol)
O=C(O)c1ccc2ccc(Br)[nH+]c2c1: N; 218.6
OC(=[OH+])c1ccc2ccc(Br)nc2c1: O; 196.4

O=C(O)c1ccc2ccc(C(=O)O)nc2c1:

O=C(O)c1ccc2ccc(C(=O)O)[nH+]c2c1: N; 220.1
O=C(O)c1ccc2ccc(C(O)=[OH+])nc2c1: O; 202.3
O=C(O)c1ccc2ccc(C(O)=[OH+])cc2n1: O; 192.9

O=C(O)c1ccc2ccc(C(F)(F)F)cc2n1:

O=C(O)c1ccc2ccc(C(F)(F)F)cc2[nH+]1: N; 217.4
OC(=[OH+])c1ccc2ccc(C(F)(F)F)cc2n1: O; 200.4